Calculated conformers (gas phase, atoms numbered as in the SMILES, hydrogens last, ±0.1 kcal/mol)

**C/C(=C\c1ccncc1)Cc1ccccc1**

| conformer | shape | ΔE (kcal/mol) |
| --- | --- | --- |
| 1 | C2-C3-C4-C5 41°; C1-C2-C10-C11 -60°; C2-C10-C11-C12 114° | 0.00 |
| 2 | C2-C3-C4-C5 -143°; C1-C2-C10-C11 -61°; C2-C10-C11-C12 122° | 0.01 |
| 3 | C2-C3-C4-C5 41°; C1-C2-C10-C11 65°; C2-C10-C11-C12 -121° | 0.15 |
| 4 | C2-C3-C4-C5 40°; C1-C2-C10-C11 65°; C2-C10-C11-C12 -125° | 0.15 |
| 5 | C2-C3-C4-C5 42°; C1-C2-C10-C11 -179°; C2-C10-C11-C12 86° | 0.28 |

**CCN(C)C(=O)CB(O)O**

| conformer | shape | ΔE (kcal/mol) |
| --- | --- | --- |
| 1 | C1-C2-N3-C4 90°; C2-N3-C5-O6 2°; N3-C5-C7-B8 168°; C5-C7-B8-O9 -173°; C7-B8-O9-H21 -179°; hydrogen bond O10-H···O6 1.77 Å | 0.00 |
| 2 | C1-C2-N3-C4 86°; C2-N3-C5-O6 -173°; N3-C5-C7-B8 161°; C5-C7-B8-O9 12°; C7-B8-O9-H21 -1°; hydrogen bond O9-H···O6 1.78 Å | 0.11 |
| 3 | C1-C2-N3-C4 78°; C2-N3-C5-O6 174°; N3-C5-C7-B8 177°; C5-C7-B8-O9 -177°; C7-B8-O9-H21 -180°; hydrogen bond O10-H···O6 1.77 Å | 0.16 |

**CNC[C@@H]1CCCCN[C@]1([N+](=O)[O-])S(=O)(=O)Nc1c(N)noc1N**

| conformer | shape | ΔE (kcal/mol) |
| --- | --- | --- |
| 1 | C1-N2-C3-C4 176°; N2-C3-C4-C5 174°; N9-C10-N11-O12 -40°; N9-C10-S14-O15 -96°; C10-S14-N17-C18 -142°; hydrogen bond N2-H···O13 2.22 Å; hydrogen bond N9-H···O16 2.19 Å; hydrogen bond N17-H···N2 1.86 Å; hydrogen bond N24-H···O12 2.15 Å | 0.00 |
| 2 | C1-N2-C3-C4 -171°; N2-C3-C4-C5 -139°; N9-C10-N11-O12 -11°; N9-C10-S14-O15 68°; C10-S14-N17-C18 -93°; hydrogen bond N17-H···N2 1.94 Å; hydrogen bond N20-H···O13 2.21 Å; hydrogen bond N24-H···O15 2.25 Å | 2.32 |
| 3 | C1-N2-C3-C4 180°; N2-C3-C4-C5 -83°; N9-C10-N11-O12 -44°; N9-C10-S14-O15 25°; C10-S14-N17-C18 92°; hydrogen bond N20-H···O13 2.14 Å; hydrogen bond N24-H···O16 2.14 Å | 4.32 |
| 4 | C1-N2-C3-C4 -85°; N2-C3-C4-C5 -72°; N9-C10-N11-O12 -51°; N9-C10-S14-O15 -88°; C10-S14-N17-C18 83°; hydrogen bond N24-H···O16 2.16 Å | 4.39 |
| 5 | C1-N2-C3-C4 -168°; N2-C3-C4-C5 -172°; N9-C10-N11-O12 -92°; N9-C10-S14-O15 36°; C10-S14-N17-C18 118°; hydrogen bond N24-H···N9 2.22 Å | 4.89 |

**C#CC[C@@H](CO)CC1CC1**

| conformer | shape | ΔE (kcal/mol) |
| --- | --- | --- |
| 1 | C2-C3-C4-C5 54°; C3-C4-C5-O6 61°; C4-C5-O6-H17 -87°; C3-C4-C7-C8 175°; C4-C7-C8-C9 160° | 0.00 |
| 2 | C2-C3-C4-C5 -60°; C3-C4-C5-O6 80°; C4-C5-O6-H17 -57°; C3-C4-C7-C8 179°; C4-C7-C8-C9 -149° | 0.05 |
| 3 | C2-C3-C4-C5 -63°; C3-C4-C5-O6 -170°; C4-C5-O6-H17 -175°; C3-C4-C7-C8 62°; C4-C7-C8-C9 -161° | 0.40 |
| 4 | C2-C3-C4-C5 -66°; C3-C4-C5-O6 75°; C4-C5-O6-H17 -54°; C3-C4-C7-C8 60°; C4-C7-C8-C9 148° | 0.43 |
| 5 | C2-C3-C4-C5 62°; C3-C4-C5-O6 64°; C4-C5-O6-H17 -169°; C3-C4-C7-C8 63°; C4-C7-C8-C9 -163° | 0.52 |

**C=CN[C@@H](C=C)C=O**

| conformer | shape | ΔE (kcal/mol) |
| --- | --- | --- |
| 1 | C1-C2-N3-C4 -18°; C2-N3-C4-C5 86°; N3-C4-C5-C6 5°; N3-C4-C7-O8 5° | 0.00 |
| 2 | C1-C2-N3-C4 -14°; C2-N3-C4-C5 84°; N3-C4-C5-C6 -141°; N3-C4-C7-O8 4° | 0.12 |
| 3 | C1-C2-N3-C4 11°; C2-N3-C4-C5 171°; N3-C4-C5-C6 20°; N3-C4-C7-O8 149° | 1.66 |
| 4 | C1-C2-N3-C4 153°; C2-N3-C4-C5 83°; N3-C4-C5-C6 6°; N3-C4-C7-O8 6° | 2.26 |

**CC(C)(C)COC(=O)[C@@H](N)C=O**

| conformer | shape | ΔE (kcal/mol) |
| --- | --- | --- |
| 1 | C1-C2-C5-O6 -179°; C2-C5-O6-C7 -179°; C5-O6-C7-O8 0°; O6-C7-C9-N10 173°; C7-C9-N10-H25 122°; hydrogen bond N10-H···O12 2.21 Å; hydrogen bond N10-H···O8 2.23 Å | 0.00 |
| 2 | C1-C2-C5-O6 -180°; C2-C5-O6-C7 -105°; C5-O6-C7-O8 -2°; O6-C7-C9-N10 173°; C7-C9-N10-H25 3°; hydrogen bond N10-H···O8 2.23 Å; hydrogen bond N10-H···O12 2.21 Å | 0.13 |
| 3 | C1-C2-C5-O6 -62°; C2-C5-O6-C7 105°; C5-O6-C7-O8 1°; O6-C7-C9-N10 172°; C7-C9-N10-H25 121°; hydrogen bond N10-H···O12 2.20 Å; hydrogen bond N10-H···O8 2.23 Å | 0.31 |